Calculated acidities (gas phase, 298.15 K, ±0.03 eV)

CC(C)c1cc2cccc(CO)c2[nH]1

| ion formed | atom | deprotonation enthalpy (eV) |
| --- | --- | --- |
| CC(C)c1cc2cccc(CO)c2[n-]1 | N | 14.811 |

N#Cc1cccc(Cc2ccccc2)c1O

| ion formed | atom | deprotonation enthalpy (eV) |
| --- | --- | --- |
| N#Cc1cccc(Cc2ccccc2)c1[O-] | O | 14.335 |

O=S(=O)(Cc1ccccc1)NCBr

| ion formed | atom | deprotonation enthalpy (eV) |
| --- | --- | --- |
| O=S(=O)([CH-]c1ccccc1)NCBr | C | 15.090 |